Proton affinities (computed, gas phase, 298.15 K, ±0.5 kcal/mol):

CC(=O)C1CC(=O)N(Cl)C1:

| ion formed | atom | proton affinity (kcal/mol) |
| --- | --- | --- |
| CC(=O)C1CC(=[OH+])N(Cl)C1 | O | 208.6 |
| CC(=[OH+])C1CC(=O)N(Cl)C1 | O | 194.9 |

C=C(C)C(O)CC(=O)CN:

| ion formed | atom | proton affinity (kcal/mol) |
| --- | --- | --- |
| C=C(C)C(O)CC(=O)C[NH3+] | N | 223.0 |

COC(=O)c1nc(C(N)=O)co1:

| ion formed | atom | proton affinity (kcal/mol) |
| --- | --- | --- |
| COC(=O)c1[nH+]c(C(N)=O)co1 | N | 208.4 |
| COC(=O)c1nc(C(N)=[OH+])co1 | O | 207.4 |
| COC(=[OH+])c1nc(C(N)=O)co1 | O | 195.1 |
| C[OH+]C(=O)c1nc(C(N)=O)co1 | O | 175.2 |

NC(=O)CC#CCF:

| ion formed | atom | proton affinity (kcal/mol) |
| --- | --- | --- |
| NC(=[OH+])CC#CCF | O | 206.0 |